# Bond dissociation enthalpies of Cc1ccc(CC(C)OC(=O)CC2CCC2)cc1 (computed, isolated molecules, 298.15 K, ±0.7 kcal/mol)

| bond | radicals formed | bond dissociation enthalpy (kcal/mol) |
| --- | --- | --- |
| C-C | methyl radical, [CH3] + CC(Cc1cc[c]cc1)OC(=O)CC1CCC1 | 103.3 |
| C-C | Cc1cc[c]cc1 + [CH2]C(C)OC(=O)CC1CCC1 | 104.8 |
| C-C | [CH2]c1ccc(C)cc1 + C[CH]OC(=O)CC1CCC1 | 77.6 |
| C-C | Cc1ccc(C[CH]OC(=O)CC2CCC2)cc1 + methyl radical, [CH3] | 89.5 |
| C-O | C[CH]Cc1ccc(C)cc1 + [O]C(=O)CC1CCC1 | 91.7 |
| C-O | Cc1ccc(CC(C)[O])cc1 + O=[C]CC1CCC1 | 101.4 |
| C-C | Cc1ccc(CC(C)O[C]=O)cc1 + [CH2]C1CCC1 | 92.5 |
| C-C | [CH2]C(=O)OC(C)Cc1ccc(C)cc1 + [CH]1CCC1 | 87.1 |
| C-H | [CH2]c1ccc(CC(C)OC(=O)CC2CCC2)cc1 + hydrogen atom, [H] | 89.9 |
| C-H | Cc1[c]cc(CC(C)OC(=O)CC2CCC2)cc1 + hydrogen atom, [H] | 112.4 |
| C-H | Cc1c[c]c(CC(C)OC(=O)CC2CCC2)cc1 + hydrogen atom, [H] | 112.4 |
| C-H | Cc1ccc([CH]C(C)OC(=O)CC2CCC2)cc1 + hydrogen atom, [H] | 89.1 |
| C-H | C[C](Cc1ccc(C)cc1)OC(=O)CC1CCC1 + hydrogen atom, [H] | 98.0 |
| C-H | [CH2]C(Cc1ccc(C)cc1)OC(=O)CC1CCC1 + hydrogen atom, [H] | 102.9 |
| C-H | Cc1ccc(CC(C)OC(=O)[CH]C2CCC2)cc1 + hydrogen atom, [H] | 93.2 |
| C-H | Cc1ccc(CC(C)OC(=O)C[C]2CCC2)cc1 + hydrogen atom, [H] | 97.2 |
| C-H | Cc1ccc(CC(C)OC(=O)CC2[CH]CC2)cc1 + hydrogen atom, [H] | 100.5 |
| C-H | Cc1ccc(CC(C)OC(=O)CC2C[CH]C2)cc1 + hydrogen atom, [H] | 99.8 |